Calculated electron affinities of radicals (isolated molecules, 298.15 K, ±0.5 kcal/mol)

radical: anion, electron affinity (kcal/mol)
Cc1ccc([S])cc1: Cc1ccc([S-])cc1, 52.3
C=CC[N]C=Cc1ccc(C#N)cc1: C=CC[N-]C=Cc1ccc(C#N)cc1, 53.9